Relaxed molecules: computed positions (Å); atoms in the order of the SMILES, hydrogens last

O=C(Br)CC(=O)CO

13
O=C(Br)CC(=O)CO
O -3.110 0.132 -0.695
C -1.971 -0.079 -0.916
Br -1.186 0.319 -2.668
C -0.950 -0.663 0.020
C 0.120 0.361 0.363
O -0.151 1.518 0.576
C 1.538 -0.134 0.446
O 2.409 0.861 0.882
H -0.505 -1.543 -0.442
H -1.459 -0.951 0.940
H 1.567 -0.997 1.120
H 1.808 -0.498 -0.553
H 1.890 1.675 0.927

C=C(C)[C@H](C#N)CCF

19
C=C(C)[C@H](C#N)CCF
C 1.601 0.819 -1.646
C 1.160 0.472 -0.438
C 2.072 0.061 0.678
C -0.329 0.460 -0.156
C -0.646 1.335 0.982
N -0.899 1.990 1.901
C -0.864 -0.954 0.119
C -2.368 -0.991 0.219
F -2.919 -0.583 -0.992
H 2.657 0.813 -1.877
H 0.920 1.120 -2.431
H 1.890 -0.972 0.980
H 1.914 0.688 1.557
H 3.112 0.146 0.372
H -0.853 0.858 -1.025
H -0.538 -1.603 -0.695
H -0.445 -1.342 1.048
H -2.739 -0.317 0.990
H -2.724 -2.001 0.417

C=CC/C(=N/O)c1ccco1

20
C=CC/C(=N/O)c1ccco1
C -0.672 1.959 2.149
C -0.065 0.775 2.157
C 1.139 0.435 1.327
C 0.848 -0.690 0.366
N 1.308 -1.839 0.714
O 0.965 -2.850 -0.193
C 0.067 -0.405 -0.825
C -0.491 -1.144 -1.831
C -1.142 -0.219 -2.698
C -0.931 1.010 -2.165
O -0.200 0.923 -1.031
H -0.323 2.762 1.513
H -1.534 2.152 2.770
H -0.442 -0.021 2.791
H 1.472 1.315 0.779
H 1.951 0.097 1.970
H 1.400 -3.613 0.192
H -0.438 -2.210 -1.926
H -1.690 -0.439 -3.597
H -1.220 2.002 -2.461